Geometry, calculated (isolated molecules, Å, at the energy minimum):

C[P@](CCN)[C@H]1C[C@@H]2CCCC[C@]2(C[C@H]2CCNC2)CO1, C17H33N2OP:

54
C17H33N2OP
C 1.8102 -3.6765 1.8089
P 0.3109 -2.9983 0.9947
C 0.0330 -4.3429 -0.2485
C -1.3311 -4.3052 -0.9362
N -1.5946 -5.4098 -1.8529
C 1.1693 -1.7480 -0.0886
C 0.2499 -1.1552 -1.1676
C 0.6406 0.2972 -1.4560
C 2.0643 0.3380 -2.0323
C 2.6766 1.7291 -2.0559
C 2.6360 2.3173 -0.6541
C 1.1872 2.4618 -0.2145
C 0.4023 1.1432 -0.1736
C -1.1018 1.4601 -0.0755
C -1.5732 2.2099 1.1714
C -1.4217 3.7481 1.1566
C -2.7622 4.2863 1.7165
N -3.5116 3.1420 2.2486
C -3.0806 2.0295 1.4095
C 0.7997 0.2862 1.0501
O 1.7370 -0.7328 0.7371
H 2.5280 -4.0576 1.0802
H 2.2816 -2.8845 2.3881
H 1.5290 -4.4815 2.4864
H 0.1201 -5.2831 0.3045
H 0.8377 -4.3390 -0.9925
H -2.1138 -4.3036 -0.1769
H -1.4458 -3.3776 -1.4972
H -1.5201 -6.2927 -1.3642
H -0.8985 -5.4298 -2.5869
H 2.0280 -2.2381 -0.5553
H 0.3275 -1.7571 -2.0751
H -0.7923 -1.2029 -0.8450
H -0.0337 0.6937 -2.2228
H 2.7176 -0.2994 -1.4365
H 2.0323 -0.0877 -3.0387
H 3.6999 1.6764 -2.4304
H 2.1189 2.3814 -2.7355
H 3.1778 1.6605 0.0322
H 3.1255 3.2920 -0.6257
H 1.1295 2.9361 0.7671
H 0.6899 3.1403 -0.9162
H -1.6521 0.5150 -0.1191
H -1.4006 2.0323 -0.9602
H -1.0581 1.8145 2.0517
H -1.2503 4.1128 0.1438
H -0.5790 4.0747 1.7635
H -3.3504 4.7320 0.9136
H -2.6321 5.0431 2.4870
H -3.2010 2.9634 3.1963
H -3.3302 1.0720 1.8644
H -3.6083 2.0954 0.4525
H -0.0921 -0.1759 1.4901
H 1.2751 0.8950 1.8187

Rotational constants (GHz): 0.352, 0.165, 0.135

CC(=O)CC1=C[C@H](C(C)=O)C1, C9H12O2:

23
C9H12O2
C -3.5626 0.7744 0.2851
C -2.1416 0.3060 0.1147
O -1.8225 -0.4859 -0.7431
C -1.1247 0.8975 1.0804
C 0.2512 0.3977 0.8420
C 1.3820 0.9482 0.3795
C 2.1750 -0.3431 0.4271
C 2.6001 -0.9461 -0.8925
C 1.6782 -0.7594 -2.0703
O 3.6409 -1.5618 -0.9847
C 0.8544 -0.9806 0.9960
H -3.8922 0.6199 1.3122
H -4.2125 0.2405 -0.4003
H -3.6193 1.8450 0.0862
H -1.4602 0.6619 2.0952
H -1.1646 1.9863 0.9912
H 1.6479 1.9481 0.0644
H 3.0222 -0.3738 1.1097
H 1.9315 -1.4782 -2.8434
H 1.8177 0.2491 -2.4637
H 0.6303 -0.8465 -1.7834
H 0.4112 -1.7606 0.3782
H 0.9575 -1.3387 2.0197

Rotational constants (GHz): 2.551, 0.581, 0.522

C[Si](C)(C)c1ccc(/N=N/C#Cc2cccc3ccncc23)nn1, C18H17N5Si:

41
C18H17N5Si
C 5.0654 4.0956 -1.7209
Si 3.4321 4.7974 -1.1490
C 2.6177 5.7834 -2.5009
C 3.6471 5.8237 0.3883
C 2.2911 3.3509 -0.7243
C 2.6264 1.9927 -0.8303
C 1.6834 1.0530 -0.4888
C 0.4491 1.5445 -0.0571
N -0.6478 0.7259 0.3343
N -0.4031 -0.5051 0.1781
C -1.4109 -1.3251 0.5317
C -2.2145 -2.1950 0.7933
C -3.2015 -3.1684 1.1125
C -4.4384 -2.7705 1.5829
C -5.4274 -3.7226 1.8977
C -5.1819 -5.0633 1.7435
C -3.9253 -5.5071 1.2637
C -3.6084 -6.8725 1.0810
C -2.3695 -7.2169 0.6115
N -1.4000 -6.3150 0.3023
C -1.6828 -5.0434 0.4684
C -2.9273 -4.5601 0.9459
N 0.1582 2.8390 0.0414
N 1.0767 3.7381 -0.2937
H 5.5428 3.5000 -0.9411
H 4.9463 3.4662 -2.6043
H 5.7520 4.9018 -1.9837
H 3.2058 6.6688 -2.7468
H 2.5025 5.1915 -3.4096
H 1.6273 6.1073 -2.1809
H 4.2590 6.7044 0.1873
H 2.6753 6.1571 0.7525
H 4.1280 5.2527 1.1832
H 3.6083 1.6973 -1.1744
H 1.8600 -0.0102 -0.5421
H -4.6392 -1.7161 1.7059
H -6.3868 -3.3854 2.2629
H -5.9410 -5.7951 1.9845
H -4.3412 -7.6338 1.3104
H -2.1032 -8.2544 0.4640
H -0.9045 -4.3313 0.2208

Rotational constants (GHz): 0.759, 0.057, 0.054

O/C(=C/Oc1ccccc1)C[C@H]1CO1, C11H12O3:

26
C11H12O3
O -3.1174 -0.0920 1.0565
C -1.7987 0.2652 1.0848
C -0.8772 -0.6971 1.1469
O 0.4493 -0.3799 1.3521
C 1.3571 -0.9438 0.4948
C 1.0021 -1.5663 -0.6964
C 2.0027 -2.0987 -1.5080
C 3.3381 -2.0053 -1.1437
C 3.6785 -1.3699 0.0491
C 2.6948 -0.8416 0.8703
C -1.4863 1.7279 1.1253
C -2.0074 2.4937 -0.0636
C -2.2366 1.8724 -1.3638
O -3.3446 2.1728 -0.4928
H -3.5882 0.6108 0.5848
H -1.1335 -1.7478 1.1329
H -0.0345 -1.6282 -0.9922
H 1.7272 -2.5844 -2.4334
H 4.1067 -2.4199 -1.7793
H 4.7155 -1.2889 0.3426
H 2.9393 -0.3509 1.8013
H -1.9280 2.1571 2.0288
H -0.4076 1.8634 1.1888
H -1.8176 3.5606 -0.0434
H -2.2003 2.4753 -2.2604
H -2.0333 0.8157 -1.4821

Rotational constants (GHz): 1.531, 0.332, 0.317